# Enthalpies of isomers (calculated, gas phase, 298.15 K)

## C11H14O (±0.9 kJ/mol)

isomer: ΔH relative to the lowest isomer listed (kJ/mol)
C/C=C/[C@@H](O)c1ccc(C)cc1: 0
C/C=C\[C@@H](O)c1ccc(C)cc1: 7

## C7H14N2O2 (±0.9 kJ/mol)

NC[C@H]1CC[C@H]([N+](=O)[O-])CC1: 0
NC[C@H]1CC[C@@H]([N+](=O)[O-])CC1: 3

## C5H7FO3 (±1.7 kJ/mol)

CC(=O)C[C@@H](F)C(=O)O: 0
O=C(O)CC(=O)CCF: 5
O=C(C=C(O)O)CCF: 21
CO[C@@H]1C[C@@H](F)OC1=O: 59
CC(=O)O[C@@H](O)/C=C/F: 68
COC(=O)[C@@H](O)/C=C/F: 109

## C8H14OSi (±0.8 kJ/mol)

C#C[C@@H]1C[C@@]1(O)[Si](C)(C)C: 0
C#C[C@@H]1C[C@]1(O)[Si](C)(C)C: 3